Calculated positions (Å), a relaxed molecule. Atoms in no particular order

24
C7H14ClOP
C -2.180 -1.097 1.769
C 0.378 1.801 -2.403
H -0.613 0.274 2.205
C -0.777 -0.606 1.581
H -1.174 0.525 -0.210
P 1.278 0.266 -1.970
H -0.696 1.632 -2.355
H 1.619 -0.609 0.240
H -2.969 -0.393 1.518
H 0.645 2.629 -1.747
H -0.714 -1.151 -0.492
H -3.493 -2.229 3.140
H -1.702 -2.612 3.287
C 0.935 0.144 -0.155
H 3.659 0.143 -1.533
H -0.087 -1.384 1.916
C -0.502 -0.270 0.120
H 3.307 1.099 -2.970
Cl 1.325 1.644 0.780
C 2.995 0.902 -1.945
O -2.440 -2.424 1.302
H 3.085 1.816 -1.358
H 0.628 2.062 -3.431
C -2.503 -2.166 2.709

SMILES: CP(C)[C@@H](Cl)CC[C@@H]1CO1